# Enthalpies of isomers of C6H11BO2, calculated (gas phase, 298.15 K, from a machine-learned potential, ±0.008 eV)

| isomer | relative enthalpy (eV) |
| --- | --- |
| C=C(C)C/C=C\B(O)O | 0.042 |
| C=C(C)C/C=C/B(O)O | 0.000 |